Computed reaction thermochemistry (gas phase, 298.15 K, from a machine-learned potential, ±0.03 eV):

| reaction | type | reaction enthalpy (eV) | Gibbs energy of reaction (eV) |
| --- | --- | --- | --- |
| CSCNc1cccc(C(N)=O)c1 + O[N+](=O)[O-] (nitric acid) = CSCNc1ccc([N+](=O)[O-])c(C(N)=O)c1 + O (water) | nitration of the aromatic ring with nitric acid | -1.075 | -1.017 |
| CSCNc1cccc(C(N)=O)c1 + C (methane) = CSCNc1cccc(C)c1 + NC=O (formamide) | exchange of groups with methane | 0.387 | 0.240 |
| CSCNc1cccc(C(N)=O)c1 + ClCl (chlorine) = CSCNc1ccc(Cl)c(C(N)=O)c1 + Cl (hydrogen chloride) | chlorination of the aromatic ring | -1.144 | -1.127 |
| CSCNc1cccc(C(N)=O)c1 + OO (hydrogen peroxide) = CS(=O)CNc1cccc(C(N)=O)c1 + O (water) | oxidation of the sulfur atom with hydrogen peroxide | -2.264 | -2.199 |
| FC1CCCCCN1 + ClCl (chlorine) = FC1NCCCCC1Cl + Cl (hydrogen chloride) | chlorination of a saturated carbon | -1.255 | -1.232 |
| FC1CCCCCN1 + ClCl (chlorine) = FC1CC(Cl)CCCN1 + Cl (hydrogen chloride) | chlorination of a saturated carbon | -1.287 | -1.263 |
| S=C(NC1CCC1)NC1CO1 + [H][H] (hydrogen) = CCCCNC(=S)NC1CO1 | opening of the four-membered ring with hydrogen | -1.413 | -1.100 |
| S=C(NC1CCC1)NC1CO1 + O (water) = OCC(O)NC(=S)NC1CCC1 | opening of the epoxide with water | -1.258 | -0.764 |
| S=C(NC1CCC1)NC1CO1 + ClCl (chlorine) = S=C(NC1CC(Cl)C1)NC1CO1 + Cl (hydrogen chloride) | chlorination of a saturated carbon | -1.299 | -1.263 |
| S=C(NC1CCC1)NC1CO1 + [H][H] (hydrogen) = CCC(C)NC(=S)NC1CO1 | opening of the four-membered ring with hydrogen | -1.540 | -1.217 |
| CN(C=CP(C)C)CC1CO1 + ClCl (chlorine) = CN(C=CP(C)C)CC1OC1Cl + Cl (hydrogen chloride) | chlorination of a saturated carbon | -1.269 | -1.242 |
| CN(C=CP(C)C)CC1CO1 + BrBr (bromine) = CN(CC1CO1)C(Br)C(Br)P(C)C | addition of bromine to the C=C bond | -0.971 | -0.449 |
| CN(C=CP(C)C)CC1CO1 + O (water) = CN(CC1CO1)C(O)CP(C)C | addition of water to the C=C bond | -0.294 | 0.211 |
| CN(C=CP(C)C)CC1CO1 + Br (hydrogen bromide) = CN(CC1CO1)CC(Br)P(C)C | addition of hydrogen bromide to the C=C bond | -0.346 | 0.138 |
| FC(F)(F)c1ccc(Br)o1 + ClCl (chlorine) = FC(F)(F)c1cc(Cl)c(Br)o1 + Cl (hydrogen chloride) | chlorination of the aromatic ring | -1.073 | -1.052 |
| FC(F)(F)c1ccc(Br)o1 + O[N+](=O)[O-] (nitric acid) = O=[N+]([O-])c1cc(C(F)(F)F)oc1Br + O (water) | nitration of the aromatic ring with nitric acid | -0.977 | -0.916 |
| FC(F)(F)c1ccc(Br)o1 + ClCl (chlorine) = FC(F)(F)c1oc(Br)cc1Cl + Cl (hydrogen chloride) | chlorination of the aromatic ring | -0.988 | -0.964 |
| FC(F)(F)c1ccc(Br)o1 + O[N+](=O)[O-] (nitric acid) = O=[N+]([O-])c1cc(Br)oc1C(F)(F)F + O (water) | nitration of the aromatic ring with nitric acid | -0.862 | -0.791 |
| C#Cc1cccc(C=CCC=C)c1 + O[N+](=O)[O-] (nitric acid) = C#Cc1cc(C=CCC=C)cc([N+](=O)[O-])c1 + O (water) | nitration of the aromatic ring with nitric acid | -1.293 | -1.229 |
| C#Cc1cccc(C=CCC=C)c1 + Cl (hydrogen chloride) = C#Cc1cccc(C(Cl)CCC=C)c1 | addition of hydrogen chloride to the C=C bond | -0.569 | -0.063 |
| C#Cc1cccc(C=CCC=C)c1 + C (methane) = C#Cc1cccc(C)c1 + C=CCC=C | exchange of groups with methane | 0.302 | 0.198 |
| C#Cc1cccc(C=CCC=C)c1 + C (methane) = C#Cc1cccc(C=C)c1 + C=CCC (1-butene) | exchange of groups with methane | 0.223 | 0.130 |
| COS(=O)(=O)c1cccc([SiH3])c1 + O (water) = CO (methanol) + O=S(=O)(O)c1cccc([SiH3])c1 | hydrolysis of the sulfonate or sulfate | 0.244 | 0.182 |
| COS(=O)(=O)c1cccc([SiH3])c1 + ClCl (chlorine) = COS(=O)(=O)c1cc([SiH3])cc(Cl)c1 + Cl (hydrogen chloride) | chlorination of the aromatic ring | -1.224 | -1.202 |
| COS(=O)(=O)c1cccc([SiH3])c1 + ClCl (chlorine) = O=S(=O)(OCCl)c1cccc([SiH3])c1 + Cl (hydrogen chloride) | chlorination of a saturated carbon | -1.210 | -1.166 |
| COS(=O)(=O)c1cccc([SiH3])c1 + O[N+](=O)[O-] (nitric acid) = COS(=O)(=O)c1cccc([SiH3])c1[N+](=O)[O-] + O (water) | nitration of the aromatic ring with nitric acid | -0.964 | -0.857 |
| O=CCSc1cccnn1 + O[N+](=O)[O-] (nitric acid) = O=CCSc1ccc([N+](=O)[O-])nn1 + O (water) | nitration of the aromatic ring with nitric acid | -1.101 | -1.032 |
| O=CCSc1cccnn1 + O (water) = OC(O)CSc1cccnn1 | hydration of the carbonyl group | -0.447 | 0.084 |
| O=CCSc1cccnn1 + C (methane) = CC=O (acetaldehyde) + CSc1cccnn1 | exchange of groups with methane | 0.064 | -0.028 |
| O=CCSc1cccnn1 + ClCl (chlorine) = O=CC(Cl)Sc1cccnn1 + Cl (hydrogen chloride) | chlorination of a saturated carbon | -1.093 | -1.031 |
| CN(C)CN(C)C(=O)CC(C)(C)C + C (methane) = CCC(C)(C)C + CN(C)CN(C)C=O | exchange of groups with methane | 0.247 | 0.103 |
| CN(C)CN(C)C(=O)CC(C)(C)C + ClCl (chlorine) = CN(C)CN(C)C(=O)C(Cl)C(C)(C)C + Cl (hydrogen chloride) | chlorination of a saturated carbon | -1.226 | -1.195 |
| CN(C)CN(C)C(=O)CC(C)(C)C + ClCl (chlorine) = CN(CCl)CN(C)C(=O)CC(C)(C)C + Cl (hydrogen chloride) | chlorination of a saturated carbon | -1.441 | -1.411 |
| CN(C)CN(C)C(=O)CC(C)(C)C + C (methane) = CC (ethane) + CC(C)CC(=O)N(C)CN(C)C | exchange of groups with methane | 0.177 | 0.104 |
| Cc1cc(Cl)no1 + ClCl (chlorine) = ClCc1cc(Cl)no1 + Cl (hydrogen chloride) | chlorination of a saturated carbon | -0.986 | -0.963 |
| Cc1cc(Cl)no1 + O[N+](=O)[O-] (nitric acid) = Cc1onc(Cl)c1[N+](=O)[O-] + O (water) | nitration of the aromatic ring with nitric acid | -0.956 | -0.894 |
| C=CC=C(F)C(=O)Br + O (water) = C=CC(O)C(F)C(=O)Br | addition of water to the C=C bond | -0.154 | 0.323 |
| C=CC=C(F)C(=O)Br + C=C (ethylene) = O=C(Br)C1(F)C=CCCC1 | Diels-Alder reaction with ethylene | -1.787 | -1.175 |
| C=CC=C(F)C(=O)Br + C (methane) = C=CC=C(C)F + O=CBr | exchange of groups with methane | 0.202 | 0.109 |
| C=CC=C(F)C(=O)Br + BrBr (bromine) = O=C(Br)C(F)=CC(Br)CBr | addition of bromine to the C=C bond | -0.991 | -0.494 |
| C1=CC(Oc2ccccc2)OOC1 + ClCl (chlorine) = ClC1C=CC(Oc2ccccc2)OO1 + Cl (hydrogen chloride) | chlorination of a saturated carbon | -1.336 | -1.310 |
| C1=CC(Oc2ccccc2)OOC1 + Cl (hydrogen chloride) = ClC1CCOOC1Oc1ccccc1 | addition of hydrogen chloride to the C=C bond | -0.665 | -0.185 |
| C1=CC(Oc2ccccc2)OOC1 + ClCl (chlorine) = Clc1cccc(OC2C=CCOO2)c1 + Cl (hydrogen chloride) | chlorination of the aromatic ring | -1.276 | -1.250 |
| C1=CC(Oc2ccccc2)OOC1 + Cl (hydrogen chloride) = ClC1COOC(Oc2ccccc2)C1 | addition of hydrogen chloride to the C=C bond | -0.691 | -0.212 |